Isomers (computed, gas phase, 298.15 K):

C9H10O4 (±1 kJ/mol):

isomer: ΔH relative to the lowest isomer listed (kJ/mol)
- C#CC/C(O)=C/C(=O)COC(C)=O: 0.0
- C#CC/C(O)=C\C(=O)COC(C)=O: 32.7

C5H12N2O2S (±0.8 kJ/mol):

- CN[C@H]1CC[C@@H]1S(N)(=O)=O: 0.0
- CN[C@H]1CC[C@H]1S(N)(=O)=O: 1.1

C3H9NO3S (±1.5 kJ/mol):

- NS(=O)(=O)CCCO: 0.0
- CCS(=O)(=O)NCO: 4.0
- CS(=O)(=O)NCCO: 26.6
- CNS(=O)(=O)CCO: 31.7
- CCNS(=O)(=O)CO: 33.4
- CN(C)CS(=O)(=O)O: 44.4
- COCNS(C)(=O)=O: 58.0
- CNS(=O)(=O)COC: 87.8

C5H6O2S (±0.8 kJ/mol):

- C=C/C=C(\O)C(=O)S: 0.0
- C=C/C=C(/O)C(=O)S: 20.4